Bond dissociation enthalpy by substituent, calculated (isolated molecules, 298.15 K, machine-learned potential, ±2 kJ/mol)

substituent: molecule, product, bond dissociation enthalpy (kJ/mol)
methyl: CC(=O)OC(C)COc1ccccc1, [CH3] + CC(COc1ccccc1)O[C]=O, 396
methoxymethyl: COCC(COc1ccccc1)OC(C)=O, COCC(COc1ccccc1)O[C]=O + [CH3], 396
acetyl: CC(=O)OC(COc1ccccc1)C(C)=O, [CH3] + CC(=O)C(COc1ccccc1)O[C]=O, 400
fluoro: CC(=O)OC(F)COc1ccccc1, [CH3] + O=[C]OC(F)COc1ccccc1, 402
isopropyl: CC(=O)OC(COc1ccccc1)C(C)C, [CH3] + CC(C)C(COc1ccccc1)O[C]=O, 394
methylthio: CSC(COc1ccccc1)OC(C)=O, CSC(COc1ccccc1)O[C]=O + [CH3], 395
H: CC(=O)OCCOc1ccccc1, [CH3] + O=[C]OCCOc1ccccc1, 397
bromo: CC(=O)OC(Br)COc1ccccc1, [CH3] + O=[C]OC(Br)COc1ccccc1, 404

H: CC(=N)OCCCl, CC(=N)O[CH]CCl + [H], 401
methoxycarbonyl: COC(=O)CC(=N)OCCCl, COC(=O)CC(=N)O[CH]CCl + [H], 401
cyclobutyl: N=C(CC1CCC1)OCCCl, N=C(CC1CCC1)O[CH]CCl + [H], 402
ethyl: CCCC(=N)OCCCl, CCCC(=N)O[CH]CCl + [H], 400
methyl: CCC(=N)OCCCl, CCC(=N)O[CH]CCl + [H], 411
trimethylsilyl: C[Si](C)(C)CC(=N)OCCCl, C[Si](C)(C)CC(=N)O[CH]CCl + [H], 402
carbamoyl: N=C(CC(N)=O)OCCCl, N=C(CC(N)=O)O[CH]CCl + [H], 405